## Enthalpies of isomers, computed (isolated molecules, 298.15 K, machine-learned potential, ±1 kJ/mol)

### C7H11NO6S

isomer                                          ΔH relative to the lowest isomer listed (kJ/mol)
COCOC(=O)[C@@H]1[C@H](O)SC[C@@H]1[N+](=O)[O-]   7
COCOC(=O)[C@@H]1[C@@H](O)SC[C@@H]1[N+](=O)[O-]  3
COCOC(=O)[C@@H]1[C@H](O)SC[C@H]1[N+](=O)[O-]    1
COCOC(=O)[C@H]1[C@H](O)SC[C@@H]1[N+](=O)[O-]    0

### C5H8S

isomer                          ΔH relative to the lowest isomer listed (kJ/mol)
C[C@@H]1[C@@H]2[C@H](S)[C@H]12  97
CCC1=C[C@@H]1S                  95
CS[C@@H]1[C@@H]2C[C@@H]21       92
C[C@@H]1C=C(S)C1                0

### C8H10OS

isomer             ΔH relative to the lowest isomer listed (kJ/mol)
C#CCC(=O)/C=C\CSC  6
C#CCC(=O)/C=C/CSC  0